**Computed vibrations (isolated molecules, harmonic)**

C=C/C=C(\C(=O)P(C)C)N(C)C, C9H16NOP

Harmonic vibrations (cm^-1): 36, 57, 85, 110, 141, 147, 158, 166, 174, 189, 221, 223, 255, 258, 298, 311, 349, 384, 397, 469, 516, 564, 633, 674, 688, 734, 738, 832, 882, 887, 910, 913, 932, 953, 973, 1023, 1039, 1081, 1122, 1147, 1178, 1218, 1257, 1313, 1322, 1329, 1336, 1390, 1446, 1457, 1463, 1464, 1474, 1477, 1479, 1488, 1500, 1511, 1526, 1621, 1670, 1701, 2973, 2990, 3035, 3039, 3084, 3094, 3121, 3127, 3131, 3142, 3142, 3144, 3145, 3167, 3197, 3243
Zero-point energy: 147.3 kcal/mol
Entropy at 298.15 K (vibrations below 60 cm^-1 counted as 60): 512.9 J/(mol K)
Rotational constants (GHz): 0.899, 0.666, 0.489

CC(=O)CC(C)(C)OC(=O)c1ccccc1C(N)=O, C14H17NO4

Harmonic vibrations (cm^-1): 30, 50, 55, 63, 85, 113, 116, 133, 155, 158, 186, 201, 241, 248, 270, 286, 305, 318, 345, 360, 384, 409, 440, 458, 469, 482, 503, 532, 574, 594, 623, 627, 671, 716, 762, 773, 798, 804, 816, 820, 868, 881, 906, 928, 952, 972, 987, 999, 1012, 1038, 1057, 1060, 1104, 1129, 1161, 1169, 1175, 1180, 1192, 1226, 1264, 1283, 1314, 1327, 1349, 1383, 1394, 1404, 1411, 1423, 1453, 1475, 1482, 1485, 1488, 1500, 1503, 1522, 1523, 1616, 1645, 1650, 1748, 1751, 1769, 3027, 3043, 3044, 3048, 3115, 3122, 3124, 3130, 3140, 3145, 3165, 3187, 3198, 3207, 3215, 3556, 3678
Zero-point energy: 183.4 kcal/mol
Entropy at 298.15 K (vibrations below 60 cm^-1 counted as 60): 584.9 J/(mol K)
Rotational constants (GHz): 0.580, 0.303, 0.264